## Reaction energies, calculated (gas phase, 298.15 K, ±3 kJ/mol)

reaction: type | heat of reaction (kJ/mol) | Gibbs energy of reaction (kJ/mol)
- C=Cc1cc(C2CC2)oc1C1CC1 + hydrogen chloride, Cl = CC(Cl)c1cc(C2CC2)oc1C1CC1: addition of hydrogen chloride to the C=C bond | -58 | -13
- C=Cc1cc(C2CC2)oc1C1CC1 + hydrogen chloride, Cl = ClCCc1cc(C2CC2)oc1C1CC1: addition of hydrogen chloride to the C=C bond | -47 | -4
- C=Cc1cc(C2CC2)oc1C1CC1 + hydrogen, [H][H] = C=Cc1cc(C2CC2)oc1CCC: opening of the three-membered ring with hydrogen | -153 | -122
- C=Cc1cc(C2CC2)oc1C1CC1 + hydrogen, [H][H] = C=Cc1cc(C(C)C)oc1C1CC1: opening of the three-membered ring with hydrogen | -155 | -122
- CC(C)(C)CNC(=O)C(N)CO + chlorine, ClCl = CC(C)(C)CNC(=O)C(N)C(O)Cl + hydrogen chloride, Cl: chlorination of a saturated carbon | -139 | -135
- CC(C)(C)CNC(=O)C(N)CO = CC(C)(C)CNC(=O)C(N)C=O + hydrogen, [H][H]: loss of hydrogen from the alcohol | 78 | 41
- CC(C)(C)CNC(=O)C(N)CO = C=C(N)C(=O)NCC(C)(C)C + water, O: loss of water | 25 | -24
- CC(C)(C)CNC(=O)C(N)CO + methane, C = isobutane, CC(C)C + CCNC(=O)C(N)CO: exchange of groups with methane | 26 | 15
- COC(=O)COCC=O + methanol, CO = COC(=O)COCC(O)OC: addition of methanol to the carbonyl group | -52 | 2
- COC(=O)COCC=O + water, O = COC(=O)COCC(O)O: hydration of the carbonyl group | -42 | 7
- COC(=O)COCC=O + chlorine, ClCl = O=CCOCC(=O)OCCl + hydrogen chloride, Cl: chlorination of a saturated carbon | -118 | -114
- COC(=O)COCC=O + methane, C = formaldehyde, C=O + CCOCC(=O)OC: exchange of groups with methane | 31 | 25
- C#Cc1ccncc1CC + methane, C = C#Cc1ccncc1C + ethane, CC: exchange of groups with methane | 11 | 6
- C#Cc1ccncc1CC + nitric acid, O[N+](=O)[O-] = C#Cc1cc([N+](=O)[O-])ncc1CC + water, O: nitration of the aromatic ring with nitric acid | -119 | -114
- C#Cc1ccncc1CC + chlorine, ClCl = C#Cc1c(Cl)cncc1CC + hydrogen chloride, Cl: chlorination of the aromatic ring | -116 | -114
- C#Cc1ccncc1CC + chlorine, ClCl = C#Cc1ccncc1CCCl + hydrogen chloride, Cl: chlorination of a saturated carbon | -119 | -117
- 1-phenoxynaphthalene, c1ccc(Oc2cccc3ccccc23)cc1 + nitric acid, O[N+](=O)[O-] = O=[N+]([O-])c1ccc(Oc2cccc3ccccc23)cc1 + water, O: nitration of the aromatic ring with nitric acid | -132 | -125
- 1-phenoxynaphthalene, c1ccc(Oc2cccc3ccccc23)cc1 + chlorine, ClCl = Clc1cccc2c(Oc3ccccc3)cccc12 + hydrogen chloride, Cl: chlorination of the aromatic ring | -122 | -119
- 1-phenoxynaphthalene, c1ccc(Oc2cccc3ccccc23)cc1 + nitric acid, O[N+](=O)[O-] = O=[N+]([O-])c1ccc2ccccc2c1Oc1ccccc1 + water, O: nitration of the aromatic ring with nitric acid | -107 | -101
- 1-phenoxynaphthalene, c1ccc(Oc2cccc3ccccc23)cc1 + chlorine, ClCl = Clc1ccc2ccccc2c1Oc1ccccc1 + hydrogen chloride, Cl: chlorination of the aromatic ring | -118 | -115
- CCCCOC1CCCC(C=NO)O1 + chlorine, ClCl = CCCCOC1(Cl)CCCC(C=NO)O1 + hydrogen chloride, Cl: chlorination of a saturated carbon | -145 | -139
- CCCCOC1CCCC(C=NO)O1 + chlorine, ClCl = CCCCOC1CCCC(Cl)(C=NO)O1 + hydrogen chloride, Cl: chlorination of a saturated carbon | -131 | -125
- CCCCOC1CCCC(C=NO)O1 + methane, C = butane, CCCC + COC1CCCC(C=NO)O1: exchange of groups with methane | 23 | 15
- CCCCOC1CCCC(C=NO)O1 + hydrogen, [H][H] = CCCCOC1CCCC(CNO)O1: hydrogenation of the C=N bond | -54 | -17
- C=C(C)c1ccc(N(C)C)cc1 + hydrogen bromide, Br = CN(C)c1ccc(C(C)(C)Br)cc1: addition of hydrogen bromide to the C=C bond | -68 | -20
- C=C(C)c1ccc(N(C)C)cc1 + water, O = CN(C)c1ccc(C(C)(C)O)cc1: addition of water to the C=C bond | -44 | 5
- C=C(C)c1ccc(N(C)C)cc1 + chlorine, ClCl = C=C(CCl)c1ccc(N(C)C)cc1 + hydrogen chloride, Cl: chlorination of a saturated carbon | -114 | -111
- C=C(C)c1ccc(N(C)C)cc1 + 1,3-butadiene, C=CC=C = CN(C)c1ccc(C2(C)CC=CCC2)cc1: Diels-Alder reaction with 1,3-butadiene | -146 | -81
- C=C(C)c1ccc(-c2ccc(N)cc2)[nH]1 + chlorine, ClCl = C=C(CCl)c1ccc(-c2ccc(N)cc2)[nH]1 + hydrogen chloride, Cl: chlorination of a saturated carbon | -113 | -109
- C=C(C)c1ccc(-c2ccc(N)cc2)[nH]1 + hydrogen chloride, Cl = CC(C)(Cl)c1ccc(-c2ccc(N)cc2)[nH]1: addition of hydrogen chloride to the C=C bond | -57 | -10
- C=C(C)c1ccc(-c2ccc(N)cc2)[nH]1 + methane, C = C=Cc1ccc(-c2ccc(N)cc2)[nH]1 + ethane, CC: exchange of groups with methane | 24 | 20
- C=C(C)c1ccc(-c2ccc(N)cc2)[nH]1 + hydrogen, [H][H] = CC(C)c1ccc(-c2ccc(N)cc2)[nH]1: hydrogenation of the C=C bond | -102 | -66